Proton affinities (calculated, isolated molecules, 298.15 K, ±0.5 kcal/mol)

CC(=O)CCC(=O)OC(C)CCO:

ion formed                  atom  proton affinity (kcal/mol)
CC(=O)CCC(=[OH+])OC(C)CCO   O     218.9
CC(=O)CCC(=O)OC(C)CC[OH2+]  O     217.7
CC(=O)CCC(=O)[OH+]C(C)CCO   O     202.3

C#Cc1ccc(C(=O)c2nc(S(C)(=O)=O)ccc2Br)cc1:

ion formed                                    atom  proton affinity (kcal/mol)
C#Cc1ccc(C(=O)c2[nH+]c(S(C)(=O)=O)ccc2Br)cc1  N     213.5
C#Cc1ccc(C(=[OH+])c2nc(S(C)(=O)=O)ccc2Br)cc1  O     206.1
C#Cc1ccc(C(=O)c2nc(S(C)(=O)=[OH+])ccc2Br)cc1  O     198.9

CCCC(O)C(O)C1CO1:

ion formed             atom  proton affinity (kcal/mol)
CCCC([OH2+])C(O)C1CO1  O     205.2
CCCC(O)C(O)C1C[OH+]1   O     202.8
CCCC(O)C([OH2+])C1CO1  O     200.3

CC(C)(C)C1CC(S(C)(=O)=O)CO1:

ion formed                       atom  proton affinity (kcal/mol)
CC(C)(C)C1CC(S(C)(=O)=O)C[OH+]1  O     205.0
CC(C)(C)C1CC(S(C)(=O)=[OH+])CO1  O     202.0

CP(C)C1NC(=O)C1[N+](=O)[O-]:

ion formed                       atom  proton affinity (kcal/mol)
C[PH+](C)C1NC(=O)C1[N+](=O)[O-]  P     215.7
CP(C)C1NC(=[OH+])C1[N+](=O)[O-]  O     198.9

COCCC(N=O)SC:

ion formed        atom  proton affinity (kcal/mol)
C[OH+]CCC(N=O)SC  O     201.9
COCCC(N=O)[SH+]C  S     199.9

CC(F)C#N:

ion formed    atom  proton affinity (kcal/mol)
CC(F)C#[NH+]  N     179.5

CC(C)(C)c1nc(CN)c[nH]1:

ion formed                   atom  proton affinity (kcal/mol)
CC(C)(C)c1[nH]cc(CN)[nH+]1   N     240.8
CC(C)(C)c1nc(C[NH3+])c[nH]1  N     232.3

CC(C)(C)c1cccc(C(=O)OCC=O)c1:

ion formed                        atom  proton affinity (kcal/mol)
CC(C)(C)c1cccc(C(=[OH+])OCC=O)c1  O     205.9
CC(C)(C)c1cccc(C(=O)[OH+]CC=O)c1  O     189.7

C=CC(NC=CC)C1CCC1:

ion formed              atom  proton affinity (kcal/mol)
C=CC([NH2+]C=CC)C1CCC1  N     225.8